Computed tautomers (isolated molecules, 298.15 K, machine-learned potential, ±3 kJ/mol)

| tautomer A | tautomer B | ΔH (A to B) (kJ/mol) | ΔG (A to B) (kJ/mol) |
| --- | --- | --- | --- |
| COC(O)=C1C(NC(O)=C2CCC2)N1B(O)O | COC(=O)C1C(NC(=O)C2CCC2)N1B(O)O | -277.8 | -269.7 |
| COC(=O)C1C(NC(O)=C2CCC2)N1B(O)O | COC(=O)C1C(NC(=O)C2CCC2)N1B(O)O | -133.3 | -126.5 |
| COC(O)=C1C(NC(=O)C2CCC2)N1B(O)O | COC(=O)C1C(NC(=O)C2CCC2)N1B(O)O | -191.3 | -187.0 |
| COC(=O)C1C(N=C(O)C2CCC2)N1B(O)O | COC(=O)C1C(NC(=O)C2CCC2)N1B(O)O | -67.9 | -66.4 |